**Geometry and vibrations, computed (isolated molecules, Å, at the energy minimum)**

c1ccc(O[N@]2C[C@H]2c2ccncc2)cc1, C13H12N2O:

28
C13H12N2O
C 0.4669 0.1305 -1.7367
C 0.1273 0.4665 1.5280
C -1.0478 -0.4095 1.7113
C 1.9218 -0.3749 -3.6051
C 0.7326 -0.5638 -2.9161
O 1.2749 1.7538 -0.1053
H -4.4056 -0.5552 1.3533
N -0.0042 1.5362 0.5011
C 2.8630 0.5250 -3.1088
C -2.3381 0.0163 1.4029
C -0.8947 -1.7036 2.1982
H 1.0696 2.3414 2.1926
H -0.0058 -1.2583 -3.2911
H 1.0951 -0.0156 1.5375
N -3.2611 -2.1043 2.0678
C 0.1257 1.9040 1.9041
H 3.3348 1.9295 -1.5419
H -1.9214 -3.5096 2.7408
H -0.7681 2.3400 2.3268
H -2.5138 1.0048 1.0019
H 3.7938 0.6820 -3.6355
C -3.3961 -0.8622 1.5944
C 1.4168 1.0251 -1.2604
H -0.4626 -0.0148 -1.2095
H 2.1160 -0.9193 -4.5173
C 2.6168 1.2267 -1.9394
C -2.0207 -2.5010 2.3605
H 0.0847 -2.0896 2.4459

Frequencies (harmonic, cm-1): 25, 41, 42, 72, 139, 187, 213, 267, 328, 381, 384, 413, 418, 460, 514, 558, 583, 619, 622, 676, 702, 747, 763, 781, 800, 828, 837, 868, 884, 895, 905, 973, 980, 980, 998, 1004, 1008, 1015, 1022, 1046, 1090, 1092, 1103, 1108, 1128, 1163, 1170, 1188, 1219, 1238, 1246, 1257, 1273, 1333, 1353, 1358, 1412, 1448, 1486, 1492, 1526, 1535, 1610, 1640, 1648, 1652, 3140, 3172, 3175, 3181, 3185, 3192, 3193, 3200, 3204, 3212, 3229, 3245
Zero-point energy: 587 kJ/mol
Entropy at 298.15 K (vibrations below 60 cm^-1 counted as 60): 474.0 J/(mol K)
Rotational constants (GHz): 1.072, 0.299, 0.259

O=C=C(Cc1ccc(Cl)cc1)[N+](=O)[O-], C9H6ClNO3:

20
C9H6ClNO3
H 1.9219 0.8962 0.7042
C -0.3948 0.8548 -2.3872
C 1.2713 0.8825 -0.1606
H 2.8531 1.3515 -1.5456
C -0.5488 -1.1910 1.6198
C 1.8023 1.1386 -1.4185
N -1.0122 -1.7620 2.8434
H -1.9662 0.3936 -1.0100
O -0.9004 -2.9796 2.9797
O 0.3928 -2.8191 -0.0024
H -1.6877 0.5885 1.4356
H -0.0973 0.8142 2.1428
H -1.0323 0.8495 -3.2583
C -0.9099 0.6005 -1.1222
C -0.0866 0.6139 0.0021
C -0.0466 -2.0815 0.7617
Cl 1.6117 1.4410 -4.0928
O -1.4878 -0.9967 3.6687
C -0.6436 0.2838 1.3625
C 0.9611 1.1213 -2.5229

Frequencies (harmonic, cm-1): 26, 30, 41, 96, 122, 167, 196, 211, 258, 324, 367, 414, 415, 462, 512, 537, 554, 643, 671, 698, 749, 757, 815, 845, 849, 859, 953, 967, 984, 1037, 1122, 1122, 1149, 1192, 1197, 1228, 1311, 1338, 1340, 1371, 1408, 1439, 1502, 1533, 1571, 1622, 1649, 2207, 3056, 3101, 3180, 3181, 3215, 3216
Zero-point energy: 358 kJ/mol
Entropy at 298.15 K (vibrations below 60 cm^-1 counted as 60): 470.1 J/(mol K)
Rotational constants (GHz): 1.772, 0.266, 0.252